Computed enthalpies of homolysis (gas phase, 298.15 K, ±0.5 kcal/mol)

**CC(=O)c1coc(N)n1**

| bond | radicals formed | enthalpy of homolysis (kcal/mol) |
| --- | --- | --- |
| C-C | methyl radical ([CH3]) + Nc1nc([C]=O)co1 | 87.5 |
| N-H | CC(=O)c1coc([NH])n1 + hydrogen atom ([H]) | 89.9 |
| C-H | [CH2]C(=O)c1coc(N)n1 + hydrogen atom ([H]) | 95.7 |
| C-C | acetyl radical (C[C]=O) + Nc1n[c]co1 | 105.3 |
| C-N | CC(=O)c1co[c]n1 + amino radical ([NH2]) | 115.9 |
| C-H | CC(=O)c1[c]oc(N)n1 + hydrogen atom ([H]) | 122.8 |

**CC(=O)c1coc(S)n1**

| bond | radicals formed | enthalpy of homolysis (kcal/mol) |
| --- | --- | --- |
| S-H | CC(=O)c1coc([S])n1 + hydrogen atom ([H]) | 80.6 |
| C-C | methyl radical ([CH3]) + O=[C]c1coc(S)n1 | 87.9 |
| C-S | CC(=O)c1co[c]n1 + sulfanyl radical ([SH]) | 94.0 |
| C-H | [CH2]C(=O)c1coc(S)n1 + hydrogen atom ([H]) | 95.7 |
| C-C | acetyl radical (C[C]=O) + Sc1n[c]co1 | 105.1 |
| C-H | CC(=O)c1[c]oc(S)n1 + hydrogen atom ([H]) | 122.9 |

**CC(=O)c1nc(C)co1**

| bond | radicals formed | enthalpy of homolysis (kcal/mol) |
| --- | --- | --- |
| C-C | methyl radical ([CH3]) + Cc1coc([C]=O)n1 | 89.0 |
| C-H | [CH2]c1coc(C(C)=O)n1 + hydrogen atom ([H]) | 91.9 |
| C-H | [CH2]C(=O)c1nc(C)co1 + hydrogen atom ([H]) | 95.7 |
| C-C | acetyl radical (C[C]=O) + Cc1co[c]n1 | 103.0 |
| C-C | CC(=O)c1n[c]co1 + methyl radical ([CH3]) | 112.0 |
| C-H | CC(=O)c1nc(C)[c]o1 + hydrogen atom ([H]) | 121.2 |

**CC(=O)c1ncco1**

| bond | radicals formed | enthalpy of homolysis (kcal/mol) |
| --- | --- | --- |
| C-C | methyl radical ([CH3]) + O=[C]c1ncco1 | 89.2 |
| C-H | [CH2]C(=O)c1ncco1 + hydrogen atom ([H]) | 95.7 |
| C-C | acetyl radical (C[C]=O) + [c]1ncco1 | 103.4 |
| C-H | CC(=O)c1n[c]co1 + hydrogen atom ([H]) | 119.3 |
| C-H | CC(=O)c1nc[c]o1 + hydrogen atom ([H]) | 121.4 |

**CC(C)c1coc(N)n1**

| bond | radicals formed | enthalpy of homolysis (kcal/mol) |
| --- | --- | --- |
| C-C | methyl radical ([CH3]) + C[CH]c1coc(N)n1 | 77.0 |
| C-H | C[C](C)c1coc(N)n1 + hydrogen atom ([H]) | 85.6 |
| N-H | CC(C)c1coc([NH])n1 + hydrogen atom ([H]) | 87.9 |
| C-H | [CH2]C(C)c1coc(N)n1 + hydrogen atom ([H]) | 102.6 |
| C-C | isopropyl radical (C[CH]C) + Nc1n[c]co1 | 109.5 |
| C-N | CC(C)c1co[c]n1 + amino radical ([NH2]) | 114.7 |
| C-H | CC(C)c1[c]oc(N)n1 + hydrogen atom ([H]) | 121.7 |

**CC(C)c1coc(O)n1**

| bond | radicals formed | enthalpy of homolysis (kcal/mol) |
| --- | --- | --- |
| O-H | CC(C)c1coc([O])n1 + hydrogen atom ([H]) | 76.6 |
| C-C | methyl radical ([CH3]) + C[CH]c1coc(O)n1 | 77.1 |
| C-H | C[C](C)c1coc(O)n1 + hydrogen atom ([H]) | 85.6 |
| C-H | [CH2]C(C)c1coc(O)n1 + hydrogen atom ([H]) | 102.0 |
| C-C | isopropyl radical (C[CH]C) + Oc1n[c]co1 | 109.9 |
| C-O | CC(C)c1co[c]n1 + hydroxyl radical ([OH]) | 121.3 |
| C-H | CC(C)c1[c]oc(O)n1 + hydrogen atom ([H]) | 122.2 |

**CC(C)c1coc(S)n1**

| bond | radicals formed | enthalpy of homolysis (kcal/mol) |
| --- | --- | --- |
| C-C | methyl radical ([CH3]) + C[CH]c1coc(S)n1 | 77.7 |
| S-H | CC(C)c1coc([S])n1 + hydrogen atom ([H]) | 79.3 |
| C-H | C[C](C)c1coc(S)n1 + hydrogen atom ([H]) | 86.1 |
| C-S | CC(C)c1co[c]n1 + sulfanyl radical ([SH]) | 93.3 |
| C-H | [CH2]C(C)c1coc(S)n1 + hydrogen atom ([H]) | 102.7 |
| C-C | isopropyl radical (C[CH]C) + Sc1n[c]co1 | 109.9 |
| C-H | CC(C)c1[c]oc(S)n1 + hydrogen atom ([H]) | 121.9 |